Computed conformers of CC#C[C@H](C=O)Cc1cccs1 (gas phase, atoms numbered as in the SMILES, hydrogens last, ±0.4 kJ/mol)

conformer	shape	energy above the lowest (kJ/mol)
1	C3-C4-C5-O6 -150°; C3-C4-C7-C8 56°; C4-C7-C8-C9 88°	0.00
2	C3-C4-C5-O6 -150°; C3-C4-C7-C8 56°; C4-C7-C8-C9 88°	0.13
3	C3-C4-C5-O6 -133°; C3-C4-C7-C8 -64°; C4-C7-C8-C9 94°	0.43
4	C3-C4-C5-O6 -116°; C3-C4-C7-C8 -164°; C4-C7-C8-C9 -90°	0.72
5	C3-C4-C5-O6 154°; C3-C4-C7-C8 62°; C4-C7-C8-C9 -83°	3.97